Conformers of C=Cc1c[nH]c(S(=O)(=O)N(c2ccccc2)[Si](C)(C)C)c1, computed (isolated molecules, atoms numbered as in the SMILES, hydrogens last, ±0.4 kJ/mol)

conformer: shape, energy above the lowest (kJ/mol)
1: C1-C2-C3-C4 179°; N5-C6-S7-O8 -148°; C6-S7-N10-C11 -63°; S7-N10-C11-C12 -86°; S7-N10-Si17-C18 -178°, 0.0
2: C1-C2-C3-C4 178°; N5-C6-S7-O8 26°; C6-S7-N10-C11 -69°; S7-N10-C11-C12 -82°; S7-N10-Si17-C18 -176°, 3.5
3: C1-C2-C3-C4 0°; N5-C6-S7-O8 -17°; C6-S7-N10-C11 -63°; S7-N10-C11-C12 -86°; S7-N10-Si17-C18 -178°, 3.8